# Electron affinities of radicals (computed, isolated molecules, 298.15 K, ±2 kJ/mol)

radical	anion	electron affinity (kJ/mol)
CC(=O)[CH]C=CC=CN	CC(=O)[CH-]C=CC=CN	158
CCC([O])[Si](C)(C)C	CCC([O-])[Si](C)(C)C	158
CC(=O)CC=CC=C[NH]	CC(=O)CC=CC=C[NH-]	178
[CH2]C(=O)OCCCl	[CH2-]C(=O)OCCCl	198
[CH2]C(=O)CC=CC=CN	[CH2-]C(=O)CC=CC=CN	202